# Geometry and vibrations, calculated (isolated molecules, Å, at the energy minimum)

## CO[C@@](O)(C#N)CC(=O)O, C5H7NO4

Harmonic vibrations (cm^-1): 45, 89, 100, 125, 154, 214, 250, 291, 356, 393, 438, 490, 535, 583, 639, 641, 676, 705, 808, 904, 917, 1055, 1071, 1116, 1190, 1196, 1209, 1230, 1274, 1319, 1429, 1458, 1469, 1480, 1503, 1521, 1796, 2295, 3040, 3083, 3124, 3155, 3171, 3651, 3757
Zero-point energy: 80.0 kcal/mol
Entropy at 298.15 K (vibrations below 60 cm^-1 counted as 60): 418.5 J/(mol K)
Rotational constants (GHz): 2.229, 0.916, 0.823

17
CO[C@@](O)(C#N)CC(=O)O C5H7NO4
C -0.811 -1.156 -1.438
H -2.169 0.117 -0.440
C -0.666 1.542 1.228
C -0.252 0.300 0.513
H -0.775 -1.934 -3.129
O 1.054 0.432 0.040
H 2.986 0.683 0.546
H -0.962 0.975 -1.406
N -0.977 2.535 1.730
C 2.034 0.611 1.060
O -0.408 -0.739 1.422
H -0.361 -1.556 0.901
H 2.039 -0.234 1.744
H 1.846 1.533 1.613
O -0.952 -1.058 -2.762
O -0.506 -2.188 -0.888
C -1.120 0.137 -0.734

## CO[C@@](O)(C#N)CC(C)=O, C6H9NO3

Harmonic vibrations (cm^-1): 26, 87, 101, 124, 155, 163, 214, 250, 291, 329, 381, 429, 484, 493, 578, 590, 657, 692, 780, 823, 894, 974, 998, 1062, 1092, 1123, 1190, 1206, 1216, 1224, 1273, 1364, 1404, 1456, 1470, 1472, 1480, 1483, 1502, 1522, 1761, 2292, 3039, 3043, 3068, 3114, 3123, 3133, 3168, 3170, 3619
Zero-point energy: 93.8 kcal/mol
Entropy at 298.15 K (vibrations below 60 cm^-1 counted as 60): 430.5 J/(mol K)
Rotational constants (GHz): 2.168, 0.910, 0.833

19
CO[C@@](O)(C#N)CC(C)=O C6H9NO3
H -1.804 -1.030 0.346
H 2.044 2.108 -1.453
C 0.999 2.136 -1.162
C -0.652 0.652 -0.326
H 0.390 2.433 -2.017
H -0.601 1.139 1.505
C 0.844 -2.469 1.188
C 0.124 -1.158 1.237
H -0.526 -1.439 -0.804
O 0.672 0.812 -0.749
C -0.772 -0.822 0.058
H 1.572 -2.434 0.376
O -1.009 1.509 0.704
H 1.347 -2.659 2.131
H 0.856 2.843 -0.348
H 0.144 -3.273 0.958
O 0.231 -0.395 2.178
C -1.581 0.940 -1.457
N -2.278 1.106 -2.364

## CO[C@@](O)(C#N)CC1CCC1, C8H13NO2

Harmonic vibrations (cm^-1): 45, 88, 96, 110, 154, 172, 201, 206, 285, 316, 340, 362, 418, 461, 498, 594, 634, 660, 762, 780, 799, 874, 910, 944, 965, 985, 1007, 1017, 1073, 1109, 1133, 1176, 1190, 1204, 1212, 1233, 1250, 1262, 1270, 1281, 1285, 1310, 1332, 1384, 1423, 1476, 1479, 1485, 1492, 1504, 1519, 1522, 2293, 3038, 3039, 3051, 3056, 3074, 3078, 3097, 3106, 3119, 3122, 3138, 3165, 3811
Zero-point energy: 127.9 kcal/mol
Entropy at 298.15 K (vibrations below 60 cm^-1 counted as 60): 445.7 J/(mol K)
Rotational constants (GHz): 2.157, 0.628, 0.583

24
CO[C@@](O)(C#N)CC1CCC1 C8H13NO2
H -1.748 -0.500 -3.483
C -2.565 -0.751 -1.109
H 1.436 -0.359 -0.144
H 2.103 0.963 3.246
H 3.019 0.714 1.748
C 0.923 1.165 1.325
C 1.461 -0.805 1.980
H -1.286 -0.639 1.211
O -0.366 -0.446 -1.932
C -0.601 -0.800 0.377
H -0.636 1.598 -0.359
C 0.771 -0.254 0.713
H -0.043 -0.231 -3.908
C 2.046 0.603 2.222
H 2.149 -1.639 1.860
C -1.217 -0.161 -0.864
O -1.444 1.215 -0.714
H -0.537 -1.874 0.198
H 1.176 1.994 0.663
C -0.828 0.013 -3.200
H 0.722 -1.056 2.741
H -0.998 1.087 -3.187
N -3.582 -1.265 -1.299
H 0.045 1.429 1.916

## CO[C@@](O)(C#N)CCCl, C5H8ClNO2

Harmonic vibrations (cm^-1): 66, 96, 99, 120, 160, 199, 220, 266, 308, 316, 411, 449, 497, 603, 670, 724, 781, 794, 929, 1071, 1079, 1082, 1120, 1180, 1190, 1218, 1231, 1288, 1315, 1378, 1407, 1480, 1482, 1504, 1506, 1522, 2293, 3043, 3059, 3102, 3124, 3124, 3170, 3174, 3809
Zero-point energy: 82.4 kcal/mol
Entropy at 298.15 K (vibrations below 60 cm^-1 counted as 60): 422.3 J/(mol K)
Rotational constants (GHz): 2.245, 0.720, 0.672

17
CO[C@@](O)(C#N)CCCl C5H8ClNO2
H -1.949 1.574 -1.359
H 1.697 0.324 1.396
C -0.077 0.552 0.231
C -1.847 0.491 -1.353
Cl 3.027 -2.110 0.594
H 1.953 0.397 -0.352
C 1.322 -0.020 0.434
H 0.605 2.281 -0.249
H 1.022 -1.890 -0.605
O -0.084 1.948 0.336
H 0.752 -1.984 1.146
H -2.024 0.095 -2.347
O -0.516 0.105 -1.012
C 1.355 -1.532 0.363
C -0.991 0.076 1.308
H -2.563 0.058 -0.653
N -1.682 -0.365 2.123